Vibrations (computed, gas phase, harmonic)

O[C@H]1C[C@@H](C2CC2)CO1, C7H12O2

Harmonic vibrations (cm^-1): 40, 82, 153, 202, 273, 346, 350, 401, 458, 529, 694, 770, 801, 820, 838, 883, 916, 938, 961, 989, 1000, 1024, 1044, 1050, 1074, 1108, 1127, 1147, 1177, 1202, 1223, 1227, 1242, 1271, 1292, 1312, 1336, 1366, 1398, 1439, 1444, 1474, 1491, 1519, 1525, 3045, 3053, 3076, 3088, 3121, 3138, 3141, 3146, 3162, 3227, 3240, 3831
Zero-point energy: 5.035 eV
Entropy at 298.15 K (vibrations below 60 cm^-1 counted as 60): 382.4 J/(mol K)
Rotational constants (GHz): 3.295, 1.081, 0.999

COCC(=O)C(O)O, C4H8O4

Harmonic vibrations (cm^-1): 56, 82, 98, 153, 221, 245, 248, 317, 343, 464, 478, 546, 595, 706, 820, 1002, 1016, 1062, 1143, 1163, 1187, 1212, 1220, 1240, 1267, 1325, 1400, 1407, 1476, 1496, 1500, 1502, 1518, 1794, 2989, 3005, 3052, 3066, 3097, 3151, 3734, 3842
Zero-point energy: 3.486 eV
Entropy at 298.15 K (vibrations below 60 cm^-1 counted as 60): 397.1 J/(mol K)
Rotational constants (GHz): 3.536, 1.287, 1.074

CNc1nc(F)n(/C(=N/OCO)[C@H](O)c2cc(C(F)(F)F)[nH]n2)n1, C10H11F4N7O3

Harmonic vibrations (cm^-1): 9, 14, 26, 30, 37, 60, 66, 83, 99, 105, 124, 133, 161, 164, 202, 210, 244, 249, 261, 277, 322, 345, 362, 394, 402, 425, 442, 451, 466, 528, 540, 554, 572, 589, 597, 626, 651, 662, 673, 691, 720, 734, 747, 756, 768, 830, 849, 877, 935, 1001, 1008, 1018, 1048, 1072, 1090, 1112, 1113, 1126, 1136, 1161, 1177, 1181, 1198, 1210, 1225, 1231, 1295, 1305, 1316, 1350, 1372, 1408, 1426, 1441, 1447, 1450, 1478, 1486, 1493, 1502, 1513, 1517, 1523, 1544, 1623, 1624, 1660, 1704, 3028, 3060, 3121, 3126, 3163, 3166, 3287, 3626, 3669, 3670, 3822
Zero-point energy: 6.719 eV
Entropy at 298.15 K (vibrations below 60 cm^-1 counted as 60): 666.5 J/(mol K)
Rotational constants (GHz): 0.272, 0.161, 0.121

N#CCCOC(=O)Cc1ccco1, C9H9NO3

Harmonic vibrations (cm^-1): 19, 30, 51, 61, 98, 142, 177, 273, 286, 329, 364, 380, 442, 566, 609, 617, 648, 694, 751, 810, 827, 845, 852, 888, 899, 917, 938, 967, 1025, 1034, 1075, 1100, 1106, 1148, 1180, 1236, 1255, 1266, 1301, 1316, 1343, 1372, 1423, 1431, 1471, 1475, 1498, 1541, 1634, 1805, 2302, 3073, 3088, 3095, 3125, 3158, 3160, 3261, 3271, 3295
Zero-point energy: 4.609 eV
Entropy at 298.15 K (vibrations below 60 cm^-1 counted as 60): 463.9 J/(mol K)
Rotational constants (GHz): 1.147, 0.632, 0.463

CC(C)(C)/C=C/OCC1CCC1, C11H20O

Harmonic vibrations (cm^-1): 35, 42, 76, 101, 117, 153, 209, 218, 243, 292, 294, 319, 328, 349, 382, 406, 436, 477, 485, 583, 660, 775, 794, 813, 829, 909, 927, 940, 942, 951, 960, 969, 971, 979, 989, 1003, 1051, 1056, 1091, 1143, 1183, 1197, 1208, 1237, 1245, 1258, 1259, 1261, 1275, 1282, 1304, 1312, 1332, 1363, 1376, 1396, 1401, 1426, 1434, 1484, 1486, 1490, 1490, 1495, 1510, 1511, 1514, 1521, 1526, 1703, 2989, 3022, 3024, 3030, 3032, 3051, 3056, 3069, 3071, 3096, 3100, 3105, 3107, 3109, 3111, 3115, 3124, 3135, 3164, 3212
Zero-point energy: 7.904 eV
Entropy at 298.15 K (vibrations below 60 cm^-1 counted as 60): 483.3 J/(mol K)
Rotational constants (GHz): 2.485, 0.313, 0.305

C#CC(=C)N1CC(S)(OC)C1, C8H11NOS

Harmonic vibrations (cm^-1): 50, 70, 96, 126, 188, 194, 210, 238, 258, 287, 317, 342, 398, 438, 460, 557, 577, 622, 648, 668, 675, 710, 791, 823, 867, 889, 957, 971, 1048, 1104, 1111, 1132, 1137, 1170, 1185, 1208, 1216, 1247, 1290, 1348, 1381, 1443, 1475, 1494, 1499, 1515, 1520, 1649, 2168, 2697, 3017, 3021, 3027, 3095, 3108, 3114, 3156, 3174, 3276, 3462
Zero-point energy: 4.706 eV
Entropy at 298.15 K (vibrations below 60 cm^-1 counted as 60): 453.0 J/(mol K)
Rotational constants (GHz): 1.710, 0.545, 0.530